Computed bond lengths and angles (isolated molecules, atoms numbered as in the SMILES, hydrogens last)

C=C[C@@H](OC(=O)C[Si](C)(C)C)[S@@](C)=O:

bond     length (Å)
C1=C2    1.332
C2-C3    1.485
C3-O4    1.412
O4-C5    1.376
C5=O6    1.201
C5-C7    1.481
C7-Si8   1.907
Si8-C9   1.861
Si8-C10  1.858
Si8-C11  1.869
C3-S12   1.856
S12-C13  1.795
S12=O14  1.483
C1-H15   1.082
C1-H16   1.080
C2-H17   1.083
C3-H18   1.089
C7-H19   1.089
C7-H20   1.090
C9-H21   1.090
C9-H22   1.091
C9-H23   1.091
C10-H24  1.090
C10-H25  1.091
C10-H26  1.091
C11-H27  1.091
C11-H28  1.091
C11-H29  1.091
C13-H30  1.089
C13-H31  1.088
C13-H32  1.087

angle       value (degrees)
C1-C2-C3    122.9
C2-C3-O4    110.0
C2-C3-S12   110.2
O4-C3-S12   104.2
C3-O4-C5    115.7
O4-C5-O6    122.7
O4-C5-C7    110.8
O6-C5-C7    126.5
C5-C7-Si8   113.0
C7-Si8-C9   109.7
C7-Si8-C10  109.0
C7-Si8-C11  105.4
C9-Si8-C10  111.4
C9-Si8-C11  110.1

C=C[C@@H](OC(=O)C[Si](C)(C)C)[S@](C)=O:

bond     length (Å)
C1=C2    1.331
C2-C3    1.488
C3-O4    1.406
O4-C5    1.378
C5=O6    1.200
C5-C7    1.482
C7-Si8   1.907
Si8-C9   1.868
Si8-C10  1.862
Si8-C11  1.857
C3-S12   1.849
S12-C13  1.795
S12=O14  1.484
C1-H15   1.080
C1-H16   1.080
C2-H17   1.084
C3-H18   1.091
C7-H19   1.090
C7-H20   1.089
C9-H21   1.091
C9-H22   1.091
C9-H23   1.091
C10-H24  1.092
C10-H25  1.090
C10-H26  1.091
C11-H27  1.091
C11-H28  1.091
C11-H29  1.090
C13-H30  1.087
C13-H31  1.087
C13-H32  1.088

angle       value (degrees)
C1-C2-C3    124.4
C2-C3-O4    112.5
C2-C3-S12   111.4
O4-C3-S12   107.7
C3-O4-C5    115.9
O4-C5-O6    122.7
O4-C5-C7    110.9
O6-C5-C7    126.3
C5-C7-Si8   112.9
C7-Si8-C9   105.4
C7-Si8-C10  109.8
C7-Si8-C11  108.9
C9-Si8-C10  110.2
C9-Si8-C11  111.6